## Deprotonation enthalpy by substituent (computed, isolated molecules, 298.15 K, machine-learned potential, ±2 kJ/mol)

| substituent | molecule | product | deprotonation enthalpy (kJ/mol) |
| --- | --- | --- | --- |
| nitro | O=C(CN[N+](=O)[O-])C[N+](=O)[O-] | O=C([CH-][N+](=O)[O-])CN[N+](=O)[O-] | 1314 |
| methylsulfonyl | CS(=O)(=O)CC(=O)CN[N+](=O)[O-] | CS(=O)(=O)[CH-]C(=O)CN[N+](=O)[O-] | 1357 |
| ethynyl | C#CCC(=O)CN[N+](=O)[O-] | C#C[CH-]C(=O)CN[N+](=O)[O-] | 1383 |
| methylthio | CSCC(=O)CN[N+](=O)[O-] | CS[CH-]C(=O)CN[N+](=O)[O-] | 1416 |
| acetoxy | CC(=O)OCC(=O)CN[N+](=O)[O-] | CC(=O)O[CH-]C(=O)CN[N+](=O)[O-] | 1428 |
| tert-butyl | CC(C)(C)CC(=O)CN[N+](=O)[O-] | CC(C)(C)[CH-]C(=O)CN[N+](=O)[O-] | 1438 |
| dimethylamino | CN(C)CC(=O)CN[N+](=O)[O-] | CN(C)[CH-]C(=O)CN[N+](=O)[O-] | 1447 |
| H | CC(=O)CN[N+](=O)[O-] | [CH2-]C(=O)CN[N+](=O)[O-] | 1453 |